Reaction energies, calculated (isolated molecules, 298.15 K, ±3 kJ/mol):

reaction,type,heat of reaction (kJ/mol)
O=S(=O)(CCO)NCO + C ⇌ CCS(=O)(=O)NCO + CO,exchange of groups with methane,25
O=S(=O)(CCO)NCO ⇌ O=CCS(=O)(=O)NCO + [H][H],loss of hydrogen from the alcohol,89
O=S(=O)(CCc1ccccc1)NCC(F)(F)F + ClCl ⇌ O=S(=O)(CCc1ccccc1)NC(Cl)C(F)(F)F + Cl,chlorination of a saturated carbon,-104
O=S(=O)(CCc1ccccc1)NCC(F)(F)F + C ⇌ CCc1ccccc1 + CS(=O)(=O)NCC(F)(F)F,exchange of groups with methane,22
O=S(=O)(CCc1ccccc1)NCO + O[N+](=O)[O-] ⇌ O=[N+]([O-])c1ccc(CCS(=O)(=O)NCO)cc1 + O,nitration of the aromatic ring with nitric acid,-112
O=S(=O)(CCc1ccccc1)NCO ⇌ O=CNS(=O)(=O)CCc1ccccc1 + [H][H],loss of hydrogen from the alcohol,48
O=S(=O)(CCc1ccccc1)NCS + ClCl ⇌ O=S(=O)(CCc1cccc(Cl)c1)NCS + Cl,chlorination of the aromatic ring,-112
O=S(=O)(CCc1ccccc1)NCS + C ⇌ CCS(=O)(=O)NCS + Cc1ccccc1,exchange of groups with methane,13